## Calculated conformers (isolated molecules, atoms numbered as in the SMILES, hydrogens last, ±0.4 kJ/mol)

### CN(CS)C(=O)CCC#N

conformer,shape,ΔE (kJ/mol)
1,C1-N2-C3-S4 -80°; N2-C3-S4-H16 -73°; C1-N2-C5-O6 164°; N2-C5-C7-C8 -175°; C5-C7-C8-C9 -179°,0.0
2,C1-N2-C3-S4 78°; N2-C3-S4-H16 72°; C1-N2-C5-O6 -166°; N2-C5-C7-C8 -176°; C5-C7-C8-C9 72°,4.8
3,C1-N2-C3-S4 73°; N2-C3-S4-H16 -81°; C1-N2-C5-O6 -167°; N2-C5-C7-C8 178°; C5-C7-C8-C9 180°,6.1
4,C1-N2-C3-S4 78°; N2-C3-S4-H16 -71°; C1-N2-C5-O6 9°; N2-C5-C7-C8 -177°; C5-C7-C8-C9 -180°,6.3
5,C1-N2-C3-S4 72°; N2-C3-S4-H16 72°; C1-N2-C5-O6 6°; N2-C5-C7-C8 180°; C5-C7-C8-C9 180°,6.9

### CC(=O)CC(=O)CC(=O)Oc1ccccc1

conformer,shape,ΔE (kJ/mol)
1,C1-C2-C4-C5 -165°; C2-C4-C5-O6 -110°; C4-C5-C7-C8 -29°; C5-C7-C8-O9 60°; C7-C8-O10-C11 175°,0.0
2,C1-C2-C4-C5 -156°; C2-C4-C5-O6 -145°; C4-C5-C7-C8 36°; C5-C7-C8-O9 -1°; C7-C8-O10-C11 177°,2.6
3,C1-C2-C4-C5 -107°; C2-C4-C5-O6 143°; C4-C5-C7-C8 76°; C5-C7-C8-O9 11°; C7-C8-O10-C11 173°,2.7
4,C1-C2-C4-C5 159°; C2-C4-C5-O6 137°; C4-C5-C7-C8 -42°; C5-C7-C8-O9 31°; C7-C8-O10-C11 -177°,2.8
5,C1-C2-C4-C5 157°; C2-C4-C5-O6 142°; C4-C5-C7-C8 -37°; C5-C7-C8-O9 6°; C7-C8-O10-C11 -178°,3.1

### CO[C@@H]1CC[C@H](F)[C@@H]([N+](=O)[O-])O1

conformer,shape,ΔE (kJ/mol)
1,C1-O2-C3-C4 -171°; C6-C8-N9-O10 117°; O2 on C3 equatorial; F7 on C6 axial; N9 on C8 axial,0.0
2,C1-O2-C3-C4 -174°; C6-C8-N9-O10 -132°; O2 on C3 axial; F7 on C6 equatorial; N9 on C8 equatorial,2.6
3,C1-O2-C3-C4 56°; C6-C8-N9-O10 -68°; O2 on C3 equatorial; F7 on C6 axial; N9 on C8 axial,10.4
4,C1-O2-C3-C4 -170°; C6-C8-N9-O10 97°,16.8